## Electron affinities of radicals, computed (isolated molecules, 298.15 K, machine-learned potential, ±0.02 eV)

radical                   anion                      electron affinity (eV)
[NH]Cc1cccc(C2CC2)c1      [NH-]Cc1cccc(C2CC2)c1      0.971
CC[C](CCC=O)C(=O)OC       CC[C-](CCC=O)C(=O)OC       1.798
CCC(C[CH]C=O)C(=O)OC      CCC(C[CH-]C=O)C(=O)OC      1.951
CC(=O)[C]1CC(=O)N(F)C1    CC(=O)[C-]1CC(=O)N(F)C1    2.325
CC(=O)C1[CH]C(=O)N(F)C1   CC(=O)C1[CH-]C(=O)N(F)C1   2.567
[CH2]C(=O)C1CC(=O)N(F)C1  [CH2-]C(=O)C1CC(=O)N(F)C1  2.615